# Computed torsional energies (isolated molecules, the rest relaxed at each angle, atoms numbered as in the SMILES, hydrogens last, ±0.4 kJ/mol)

## C[C@@H](Cl)c1ccccc1

C1-C2-C4-C5 angle (degrees): relative energy (kJ/mol)
-120: 5
-60: 0
0: 4
60: 5
120: 0
180: 4

## Nc1ccc(-c2ccc(Cl)cc2)o1

C4-C5-C6-C7 angle (degrees): relative energy (kJ/mol)
-120: 11
-60: 12
0: 0
60: 12
120: 11
180: 0

## [SiH3]C/C=C/[C@@H]1CO1

C3-C4-C5-C6 angle (degrees): relative energy (kJ/mol)
-120: 6
-60: 10
0: 12
60: 3
120: 13
180: 4